Conformers of O=C(CS)NCc1ccccc1 (computed, gas phase, atoms numbered as in the SMILES, hydrogens last, ±0.1 kcal/mol):

| conformer | shape | ΔE (kcal/mol) |
| --- | --- | --- |
| 1 | O1-C2-C3-S4 -161°; C2-C3-S4-H15 70°; O1-C2-N5-C6 5°; C2-N5-C6-C7 93°; N5-C6-C7-C8 -70° | 0.00 |
| 2 | O1-C2-C3-S4 -167°; C2-C3-S4-H15 70°; O1-C2-N5-C6 -3°; C2-N5-C6-C7 -94°; N5-C6-C7-C8 67° | 0.15 |
| 3 | O1-C2-C3-S4 -165°; C2-C3-S4-H15 70°; O1-C2-N5-C6 0°; C2-N5-C6-C7 -179°; N5-C6-C7-C8 -75° | 0.97 |
| 4 | O1-C2-C3-S4 78°; C2-C3-S4-H15 -55°; O1-C2-N5-C6 -8°; C2-N5-C6-C7 -95°; N5-C6-C7-C8 -114° | 1.43 |
| 5 | O1-C2-C3-S4 60°; C2-C3-S4-H15 -49°; O1-C2-N5-C6 4°; C2-N5-C6-C7 91°; N5-C6-C7-C8 104° | 1.71 |